## Geometry and vibrations of N#Cc1nc(O)c2cc(C#C/C=N\O)sc2n1, C10H4N4O2S (computed, gas phase, Å, at the energy minimum)

Harmonic vibrations (cm^-1): 19, 35, 42, 97, 107, 140, 150, 172, 236, 263, 297, 304, 369, 387, 413, 441, 470, 472, 490, 510, 550, 565, 570, 591, 642, 652, 688, 718, 763, 799, 827, 859, 869, 910, 947, 995, 1047, 1169, 1212, 1239, 1308, 1330, 1350, 1370, 1392, 1420, 1460, 1535, 1585, 1639, 1654, 2267, 2296, 3211, 3241, 3767, 3831
Zero-point energy: 3.514 eV
Entropy at 298.15 K (vibrations below 60 cm^-1 counted as 60): 510.7 J/(mol K)
Rotational constants (GHz): 1.223, 0.174, 0.152

21
N#Cc1nc(O)c2cc(C#C/C=N\O)sc2n1
N -4.120 1.117 4.672
C -3.452 0.730 3.812
C -2.623 0.234 2.735
N -2.894 -1.022 2.331
C -2.156 -1.500 1.351
O -2.386 -2.740 0.919
C -1.136 -0.746 0.749
C -0.227 -1.035 -0.304
C 0.600 0.025 -0.554
C 1.621 0.105 -1.524
C 2.506 0.224 -2.343
C 3.531 0.322 -3.320
N 4.250 1.364 -3.542
O 3.907 2.406 -2.696
S 0.296 1.395 0.483
C -0.973 0.542 1.277
N -1.702 1.061 2.272
H -3.115 -3.093 1.446
H -0.184 -1.967 -0.845
H 3.752 -0.528 -3.949
H 4.506 3.104 -2.971